Relaxed molecules, calculated positions (Å). Atoms in the order of the SMILES, hydrogens last

**C[S@](=O)C[C@H](N=O)C(N)=O**

| atom | x (Å) | y (Å) | z (Å) |
| --- | --- | --- | --- |
| C1 | -0.090 | 2.145 | 1.340 |
| S2 | 0.016 | 0.417 | 1.807 |
| O3 | 1.433 | 0.013 | 1.572 |
| C4 | -0.940 | -0.256 | 0.425 |
| C5 | -0.146 | -0.217 | -0.870 |
| N6 | -0.882 | 0.327 | -2.070 |
| O7 | -1.961 | 0.793 | -1.829 |
| C8 | 0.360 | -1.604 | -1.250 |
| N9 | 1.494 | -1.957 | -0.605 |
| O10 | -0.248 | -2.305 | -2.033 |
| H11 | -1.124 | 2.472 | 1.431 |
| H12 | 0.539 | 2.689 | 2.039 |
| H13 | 0.278 | 2.284 | 0.326 |
| H14 | -1.200 | -1.276 | 0.703 |
| H15 | -1.861 | 0.323 | 0.333 |
| H16 | 0.716 | 0.454 | -0.788 |
| H17 | 1.801 | -2.909 | -0.697 |
| H18 | 1.820 | -1.391 | 0.166 |

**O=[N+]([O-])/C=C\O**

| atom | x (Å) | y (Å) | z (Å) |
| --- | --- | --- | --- |
| O1 | -1.630 | 0.538 | 0.248 |
| N2 | -0.596 | 0.624 | 0.936 |
| O3 | -0.557 | 1.166 | 2.026 |
| C4 | 0.605 | 0.058 | 0.424 |
| C5 | 0.643 | -0.554 | -0.776 |
| O6 | -0.360 | -0.722 | -1.616 |
| H7 | 1.457 | 0.166 | 1.068 |
| H8 | 1.579 | -0.967 | -1.123 |
| H9 | -1.142 | -0.310 | -1.188 |

**N#Cc1ccc([C@H]2C(=O)NC(=O)[C@@H]2Br)cc1**

| atom | x (Å) | y (Å) | z (Å) |
| --- | --- | --- | --- |
| N1 | -4.367 | -1.178 | -3.284 |
| C2 | -3.462 | -1.017 | -2.580 |
| C3 | -2.343 | -0.814 | -1.706 |
| C4 | -2.369 | -1.327 | -0.408 |
| C5 | -1.281 | -1.128 | 0.429 |
| C6 | -0.166 | -0.418 | -0.012 |
| C7 | 0.963 | -0.155 | 0.942 |
| C8 | 2.352 | -0.110 | 0.307 |
| O9 | 2.794 | -0.840 | -0.538 |
| N10 | 3.048 | 0.917 | 0.922 |
| C11 | 2.304 | 1.686 | 1.801 |
| O12 | 2.720 | 2.588 | 2.471 |
| C13 | 0.868 | 1.185 | 1.681 |
| Br14 | 0.004 | 1.072 | 3.396 |
| C15 | -0.147 | 0.089 | -1.312 |
| C16 | -1.227 | -0.106 | -2.159 |
| H17 | -3.234 | -1.877 | -0.067 |
| H18 | -1.301 | -1.523 | 1.435 |
| H19 | 1.008 | -0.958 | 1.681 |
| H20 | 4.023 | 1.096 | 0.740 |
| H21 | 0.302 | 1.916 | 1.105 |
| H22 | 0.720 | 0.621 | -1.676 |
| H23 | -1.212 | 0.280 | -3.166 |

**CC(C)(C)/C=C/OCCCO**

| atom | x (Å) | y (Å) | z (Å) |
| --- | --- | --- | --- |
| C1 | 2.290 | 2.192 | 0.751 |
| C2 | 1.864 | 1.232 | -0.364 |
| C3 | 1.557 | 2.034 | -1.624 |
| C4 | 3.018 | 0.266 | -0.653 |
| C5 | 0.680 | 0.431 | 0.119 |
| C6 | -0.511 | 0.405 | -0.482 |
| O7 | -1.617 | -0.291 | -0.096 |
| C8 | -1.496 | -1.082 | 1.082 |
| C9 | -2.820 | -1.770 | 1.331 |
| C10 | -3.238 | -2.699 | 0.200 |
| O11 | -3.679 | -2.007 | -0.952 |
| H12 | 1.487 | 2.890 | 0.987 |
| H13 | 3.168 | 2.764 | 0.447 |
| H14 | 2.543 | 1.644 | 1.660 |
| H15 | 2.444 | 2.590 | -1.930 |
| H16 | 1.268 | 1.383 | -2.449 |
| H17 | 0.755 | 2.752 | -1.452 |
| H18 | 3.909 | 0.816 | -0.960 |
| H19 | 2.749 | -0.428 | -1.449 |
| H20 | 3.268 | -0.316 | 0.234 |
| H21 | 0.849 | -0.148 | 1.019 |
| H22 | -0.724 | 0.967 | -1.380 |
| H23 | -0.699 | -1.818 | 0.937 |
| H24 | -1.220 | -0.437 | 1.921 |
| H25 | -3.600 | -1.025 | 1.492 |
| H26 | -2.722 | -2.351 | 2.250 |
| H27 | -4.075 | -3.316 | 0.520 |
| H28 | -2.407 | -3.371 | -0.044 |
| H29 | -3.040 | -1.307 | -1.116 |

**N#C[C@H](O)[C@@H](O)CCl**

| atom | x (Å) | y (Å) | z (Å) |
| --- | --- | --- | --- |
| N1 | 0.675 | -2.832 | 1.273 |
| C2 | 0.113 | -2.009 | 0.687 |
| C3 | -0.506 | -0.885 | -0.050 |
| O4 | -0.419 | -1.073 | -1.438 |
| C5 | 0.206 | 0.403 | 0.380 |
| O6 | 1.545 | 0.367 | -0.089 |
| C7 | -0.413 | 1.630 | -0.256 |
| Cl8 | -2.066 | 1.875 | 0.353 |
| H9 | -1.561 | -0.833 | 0.207 |
| H10 | 0.506 | -0.945 | -1.678 |
| H11 | 0.165 | 0.495 | 1.468 |
| H12 | 2.055 | -0.218 | 0.478 |
| H13 | 0.170 | 2.507 | 0.000 |
| H14 | -0.469 | 1.518 | -1.334 |

**Cl[C@H]1C[C@H]1c1ccncc1**

| atom | x (Å) | y (Å) | z (Å) |
| --- | --- | --- | --- |
| Cl1 | 0.590 | 2.550 | -0.945 |
| C2 | 0.250 | 1.177 | -1.974 |
| C3 | 1.214 | 0.037 | -2.005 |
| C4 | -0.131 | -0.141 | -1.352 |
| C5 | -0.264 | -0.278 | 0.123 |
| C6 | 0.722 | -0.856 | 0.912 |
| C7 | 0.518 | -0.960 | 2.284 |
| N8 | -0.583 | -0.535 | 2.907 |
| C9 | -1.528 | 0.016 | 2.140 |
| C10 | -1.419 | 0.166 | 0.765 |
| H11 | -0.245 | 1.475 | -2.883 |
| H12 | 1.404 | -0.443 | -2.953 |
| H13 | 2.067 | 0.123 | -1.348 |
| H14 | -0.873 | -0.690 | -1.918 |
| H15 | 1.638 | -1.226 | 0.473 |
| H16 | 1.277 | -1.408 | 2.912 |
| H17 | -2.415 | 0.360 | 2.656 |
| H18 | -2.217 | 0.631 | 0.204 |